Calculated isomers of C11H9F3O2 (isolated molecules, 298.15 K, ±3 kJ/mol):

isomer: enthalpy above the lowest of these (kJ/mol)
- O=C(/C=C(\O)C(F)(F)F)Cc1ccccc1: 0
- O=CCC(=O)Cc1ccc(C(F)(F)F)cc1: 5